Distorted molecules: computed positions (Å) and forces (meV/Å, ±9); atoms in the order of the SMILES, hydrogens last

CC(C)CCCBr:

Energy above the relaxed shape: 10505 meV

{"atoms": ["C", "C", "C", "C", "C", "C", "Br", "H", "H", "H", "H", "H", "H", "H", "H", "H", "H", "H", "H", "H"],
 "positions": [[-1.286, -1.573, -1.051], [-0.618, -0.366, -0.27], [-0.766, 0.986, -1.34], [0.632, -0.541, 0.053], [1.427, 0.539, 0.7], [0.713, 1.177, 2.06], [0.486, -0.231, 3.187], [-0.729, -1.776, -1.953], [-1.184, -2.529, -0.548], [-2.087, -1.362, -1.551], [-1.078, -0.276, 0.364], [-0.492, 1.698, -0.852], [-1.769, 0.961, -1.805], [-0.245, 0.894, -1.993], [1.347, -0.557, -0.849], [0.818, -1.377, 0.592], [2.496, 0.267, 0.965], [1.651, 1.524, -0.038], [-0.475, 1.394, 1.684], [1.15, 1.851, 2.396]],
 "forces": [[6302.0, -528.0, 1775.0], [4472.0, -751.0, -25386.0], [-13876.0, -8419.0, 9374.0], [11072.0, 690.0, -1498.0], [1141.0, 5318.0, 1558.0], [-9372.0, -10584.0, -10622.0], [-111.0, -1863.0, 2303.0], [1334.0, 41.0, -300.0], [-794.0, 44.0, 475.0], [-5754.0, 1212.0, -1431.0], [-15396.0, 3781.0, 20548.0], [2108.0, 8696.0, 5562.0], [224.0, 584.0, 941.0], [11480.0, -2671.0, -13661.0], [-1254.0, -1097.0, 509.0], [494.0, -2920.0, 1609.0], [-1421.0, -221.0, -161.0], [-960.0, -2481.0, 1692.0], [3522.0, 197.0, 1120.0], [6787.0, 10974.0, 5592.0]]}

Bond to hydrogen, length, relaxed length, force on H away from its neighbour:
C1–H8 1.079 1.093 931
C1–H9 1.085 1.089 107
C1–H10 0.968 1.090 5767
C2–H11 0.788 1.095 25937
C3–H12 0.906 1.089 10472
C3–H13 1.106 1.090 -612
C3–H14 0.840 1.092 18024
C4–H15 1.151 1.094 -1162
C4–H16 1.012 1.091 3360
C5–H17 1.134 1.090 -1324
C5–H18 1.251 1.095 -3123
C6–H19 1.265 1.085 -3607
C6–H20 0.871 1.086 14059

C=C(C)/C(=C\C(C)C)C1CC1:

Energy above the relaxed shape: 10624 meV

{"atoms": ["C", "C", "C", "C", "C", "C", "C", "C", "C", "C", "C", "H", "H", "H", "H", "H", "H", "H", "H", "H", "H", "H", "H", "H", "H", "H", "H", "H", "H"],
 "positions": [[-1.004, 0.114, -2.139], [-1.434, 0.0, -1.036], [-2.518, -0.503, -0.523], [-0.487, 0.532, -0.202], [0.717, 0.192, 0.125], [1.476, -0.748, -0.735], [2.042, -2.021, 0.289], [2.67, -0.427, -1.301], [-1.149, 1.512, 0.898], [-0.412, 1.873, 2.217], [-1.731, 0.904, 2.16], [-0.119, 0.38, -2.673], [-1.725, -0.207, -3.049], [-2.424, -1.516, -0.092], [-3.306, -0.067, -0.052], [-3.218, -0.998, -1.693], [1.313, 0.629, 1.074], [0.921, -1.421, -1.306], [2.725, -2.5, -0.242], [2.722, -1.605, 1.118], [1.417, -2.233, 1.051], [2.392, 0.472, -2.113], [3.097, -1.166, -1.914], [3.554, 0.294, -0.806], [-1.558, 2.395, 0.495], [-0.566, 2.755, 2.617], [0.714, 1.472, 2.837], [-2.757, 1.483, 2.39], [-1.814, 0.016, 2.461]],
 "forces": [[-43.0, -1028.0, -16504.0], [3023.0, 2301.0, 5502.0], [-8460.0, -8137.0, -2560.0], [-515.0, 4273.0, 7994.0], [4242.0, -198.0, 684.0], [-1189.0, -4601.0, 7135.0], [134.0, 6585.0, 1848.0], [5060.0, 8380.0, -4701.0], [3037.0, -2351.0, 501.0], [1580.0, -6606.0, 202.0], [-1373.0, 11180.0, -1966.0], [876.0, 692.0, 1110.0], [1085.0, 348.0, 1807.0], [453.0, 534.0, 290.0], [-1520.0, 2072.0, 1526.0], [1605.0, 1391.0, 3057.0], [-1537.0, -831.0, -2602.0], [-1426.0, -161.0, -1536.0], [1920.0, -3553.0, -2176.0], [76.0, 767.0, -1389.0], [-3136.0, -2682.0, 1198.0], [692.0, -1944.0, 1114.0], [779.0, -983.0, -429.0], [-2387.0, -2509.0, -262.0], [-1042.0, 626.0, -462.0], [-1095.0, 4281.0, 1506.0], [-3548.0, 632.0, -2601.0], [2391.0, -1232.0, 11.0], [317.0, -7248.0, 1705.0]]}

Bond to hydrogen, length, relaxed length, force on H away from its neighbour:
C1–H12 1.067 1.082 343
C1–H13 1.205 1.081 -2107
C3–H14 1.105 1.092 -338
C3–H15 1.016 1.090 2775
C3–H16 1.450 1.088 -3715
C5–H17 1.203 1.086 -3116
C6–H18 1.043 1.089 1704
C7–H19 0.989 1.090 4216
C7–H20 1.150 1.092 -679
C7–H21 1.008 1.090 3414
C8–H22 1.243 1.089 -2289
C8–H23 1.051 1.090 1258
C8–H24 1.244 1.091 -3256
C9–H25 1.053 1.083 1106
C10–H26 0.981 1.080 4637
C10–H27 1.347 1.079 -4353
C11–H28 1.200 1.079 -2636
C11–H29 0.941 1.080 7355

NC[C@H](Cl)CCl:

Energy above the relaxed shape: 273 meV

{"atoms": ["N", "C", "C", "Cl", "C", "Cl", "H", "H", "H", "H", "H", "H", "H"],
 "positions": [[0.202, -1.527, -0.36], [0.475, -0.239, -0.899], [0.361, 0.754, 0.242], [1.609, 0.377, 1.484], [-0.978, 0.733, 0.949], [-2.246, 1.335, -0.155], [0.963, -1.945, 0.106], [0.061, -2.21, -1.225], [1.462, -0.119, -1.356], [-0.274, 0.038, -1.642], [0.587, 1.758, -0.109], [-0.969, 1.387, 1.814], [-1.241, -0.28, 1.23]],
 "forces": [[-1815.0, -3131.0, -3555.0], [445.0, 1057.0, 376.0], [81.0, 464.0, -77.0], [-6.0, 24.0, -18.0], [24.0, 1.0, 6.0], [-14.0, 4.0, -13.0], [1153.0, -84.0, 748.0], [162.0, 1760.0, 2465.0], [13.0, -14.0, -34.0], [-41.0, -149.0, 51.0], [-1.0, 50.0, 53.0], [3.0, 7.0, -5.0], [-2.0, 11.0, 4.0]]}

Bond to hydrogen, length, relaxed length, force on H away from its neighbour:
N1–H7 0.985 1.011 1280
N1–H8 1.111 1.010 -3021
C2–H9 1.094 1.094 24
C2–H10 1.091 1.091 -44
C3–H11 1.087 1.087 29
C5–H12 1.084 1.084 0
C5–H13 1.084 1.084 -9

CP(C)/C=C/C=N/[N+](=O)[O-]:

Energy above the relaxed shape: 1103 meV

{"atoms": ["C", "P", "C", "C", "C", "C", "N", "N", "O", "O", "H", "H", "H", "H", "H", "H", "H", "H", "H"],
 "positions": [[-2.391, 0.961, 0.405], [-2.024, -0.437, -0.72], [-1.934, 0.438, -2.334], [-0.261, -0.671, -0.43], [0.429, -0.308, 0.667], [1.826, -0.644, 0.81], [2.459, -0.282, 1.867], [3.844, -0.708, 1.837], [4.4, -0.988, 3.147], [4.426, -0.761, 0.769], [-2.394, 0.62, 1.439], [-1.677, 1.776, 0.293], [-3.391, 1.328, 0.176], [-2.943, 0.715, -2.635], [-1.316, 1.333, -2.282], [-1.532, -0.236, -3.088], [0.262, -1.239, -1.196], [-0.021, 0.249, 1.477], [2.328, -1.193, 0.016]],
 "forces": [[-19.0, -7.0, 7.0], [5.0, 11.0, 3.0], [-4.0, -2.0, 16.0], [-14.0, -5.0, -10.0], [90.0, 37.0, 28.0], [46.0, -68.0, -129.0], [703.0, -211.0, 696.0], [1990.0, -923.0, 3902.0], [-2578.0, 1301.0, -6057.0], [-194.0, -83.0, 1572.0], [-1.0, 1.0, -9.0], [8.0, 9.0, -1.0], [9.0, -8.0, 2.0], [-1.0, -3.0, -5.0], [5.0, -1.0, 1.0], [1.0, -2.0, -11.0], [6.0, -4.0, -14.0], [-10.0, 6.0, 12.0], [-43.0, -48.0, -4.0]]}

Bond to hydrogen, length, relaxed length, force on H away from its neighbour:
C1–H11 1.089 1.089 -9
C1–H12 1.089 1.089 12
C1–H13 1.090 1.090 -11
C3–H14 1.089 1.089 2
C3–H15 1.089 1.089 2
C3–H16 1.088 1.088 9
C4–H17 1.088 1.088 15
C5–H18 1.081 1.081 16
C6–H19 1.088 1.088 7

FC(F)(F)O/C=C/C=C/c1ccc(Cl)cc1:

Energy above the relaxed shape: 299 meV

{"atoms": ["F", "C", "F", "F", "O", "C", "C", "C", "C", "C", "C", "C", "C", "Cl", "C", "C", "H", "H", "H", "H", "H", "H", "H", "H"],
 "positions": [[-2.902, -4.411, -2.136], [-3.336, -3.275, -2.686], [-2.588, -3.059, -3.768], [-4.587, -3.438, -3.058], [-3.29, -2.241, -1.824], [-2.032, -1.924, -1.337], [-1.824, -0.73, -0.784], [-0.547, -0.358, -0.218], [-0.312, 0.848, 0.327], [0.946, 1.305, 0.916], [1.065, 2.643, 1.302], [2.246, 3.222, 1.878], [3.313, 2.28, 2.032], [4.784, 2.879, 2.716], [3.224, 0.941, 1.668], [2.047, 0.463, 1.114], [-1.287, -2.703, -1.41], [-2.637, -0.015, -0.757], [0.24, -1.103, -0.258], [-1.121, 1.571, 0.334], [0.224, 3.309, 1.161], [2.324, 4.175, 2.143], [4.069, 0.286, 1.821], [1.99, -0.582, 0.843]],
 "forces": [[4.0, 0.0, 11.0], [3.0, 2.0, 14.0], [-1.0, -2.0, -13.0], [-8.0, -1.0, -8.0], [7.0, 9.0, 0.0], [-16.0, -34.0, -19.0], [23.0, 28.0, 17.0], [9.0, -20.0, -2.0], [-3.0, 60.0, 31.0], [192.0, 128.0, 101.0], [953.0, 1359.0, 686.0], [-616.0, -6897.0, -1945.0], [-776.0, 1576.0, 103.0], [215.0, -69.0, 68.0], [-243.0, 203.0, -47.0], [50.0, 8.0, 20.0], [-1.0, 4.0, -2.0], [-4.0, 0.0, -1.0], [-8.0, 7.0, -2.0], [9.0, -6.0, -5.0], [-111.0, -82.0, -62.0], [300.0, 3705.0, 1036.0], [26.0, 40.0, 18.0], [-5.0, -17.0, -1.0]]}

Bond to hydrogen, length, relaxed length, force on H away from its neighbour:
C6–H17 1.080 1.080 -3
C7–H18 1.083 1.083 3
C8–H19 1.084 1.084 -11
C9–H20 1.085 1.085 -11
C11–H21 1.082 1.082 44
C12–H22 0.992 1.079 3859
C15–H23 1.080 1.080 -1
C16–H24 1.081 1.081 17

O=C(O)CCOS(=O)(=O)O:

Energy above the relaxed shape: 1576 meV

{"atoms": ["O", "C", "O", "C", "C", "O", "S", "O", "O", "O", "H", "H", "H", "H", "H", "H"],
 "positions": [[1.094, -0.426, -1.283], [0.523, 0.615, -1.299], [0.123, 1.321, -2.42], [0.164, 1.322, -0.02], [0.438, 0.646, 1.242], [-0.684, -0.38, 1.831], [-1.088, -1.424, 0.765], [-1.889, -2.273, 1.473], [-1.654, -0.953, -0.429], [0.227, -2.345, 0.467], [0.369, 0.845, -3.174], [-0.872, 1.581, 0.064], [0.776, 2.251, 0.073], [1.293, -0.112, 1.132], [0.628, 1.217, 2.183], [0.626, -1.762, -0.317]],
 "forces": [[889.0, -1111.0, -1081.0], [-1447.0, 1767.0, -285.0], [114.0, 191.0, 3520.0], [-106.0, 1954.0, 254.0], [1646.0, -4262.0, 2941.0], [2138.0, 2774.0, -2145.0], [780.0, -2776.0, 384.0], [-2543.0, -2619.0, 2589.0], [781.0, 1921.0, -1534.0], [5.0, 3881.0, -2243.0], [634.0, -1309.0, -1813.0], [-671.0, 615.0, -830.0], [-580.0, -385.0, -505.0], [-942.0, 1308.0, 238.0], [-439.0, -56.0, -1288.0], [-262.0, -1896.0, 1796.0]]}

Bond to hydrogen, length, relaxed length, force on H away from its neighbour:
O3–H11 0.925 0.966 2320
C4–H12 1.071 1.087 733
C4–H13 1.116 1.092 -680
C5–H14 1.148 1.089 -1588
C5–H15 1.117 1.085 -1188
O10–H16 1.055 0.984 -2481